# Calculated bond dissociation enthalpies (isolated molecules, 298.15 K, some bonds left out, machine-learned potential, ±2 kJ/mol)

## CC(C)(C)CCCCCC(N)=O

| bond | radicals formed | bond dissociation enthalpy (kJ/mol) |
| --- | --- | --- |
| C-C | [CH3] + C[C](C)CCCCCC(N)=O | 364.5 |
| C-C | C[C](C)C + [CH2]CCCCC(N)=O | 359.0 |
| C-C | [CH2]C(C)(C)C + [CH2]CCCC(N)=O | 371.8 |
| C-C | [CH2]CC(C)(C)C + [CH2]CCC(N)=O | 370.8 |
| C-C | [CH2]CCC(C)(C)C + [CH2]CC(N)=O | 374.4 |
| C-C | [CH2]CCCC(C)(C)C + [CH2]C(N)=O | 361.3 |
| C-C | [CH2]CCCCC(C)(C)C + N[C]=O | 366.1 |
| C-N | CC(C)(C)CCCCC[C]=O + [NH2] | 411.9 |
| C-H | [CH2]C(C)(C)CCCCCC(N)=O + [H] | 426.3 |
| C-H | CC(C)(C)[CH]CCCCC(N)=O + [H] | 416.0 |
| C-H | CC(C)(C)C[CH]CCCC(N)=O + [H] | 407.8 |
| C-H | CC(C)(C)CC[CH]CCC(N)=O + [H] | 412.4 |
| C-H | CC(C)(C)CCC[CH]CC(N)=O + [H] | 414.9 |
| C-H | CC(C)(C)CCCC[CH]C(N)=O + [H] | 394.2 |
| N-H | CC(C)(C)CCCCCC([NH])=O + [H] | 468.1 |

## C#CC1(C(=C)P(C)C)CC1C(Cc1nnno1)[Si](C)(C)C

| bond | radicals formed | bond dissociation enthalpy (kJ/mol) |
| --- | --- | --- |
| C-C | [C]#C + C=C([C]1CC1C(Cc1nnno1)[Si](C)(C)C)P(C)C | 513.5 |
| C-C | C#C[C]1CC1C(Cc1nnno1)[Si](C)(C)C + C=[C]P(C)C | 389.7 |
| C-P | C#CC1([C]=C)CC1C(Cc1nnno1)[Si](C)(C)C + C[P]C | 345.5 |
| C-P | C#CC1(C(=C)[P]C)CC1C(Cc1nnno1)[Si](C)(C)C + [CH3] | 303.9 |
| C-C | C#CC1(C(=C)P(C)C)[CH]C1 + C[Si](C)(C)[CH]Cc1nnno1 | 416.3 |
| C-C | C#CC1(C(=C)P(C)C)CC1[CH][Si](C)(C)C + [CH2]c1nnno1 | 325.0 |
| C-Si | C#CC1(C(=C)P(C)C)CC1[CH]Cc1nnno1 + C[Si](C)C | 370.7 |
| C-Si | C#CC1(C(=C)P(C)C)CC1C(Cc1nnno1)[Si](C)C + [CH3] | 396.1 |
| C-H | [C]#CC1(C(=C)P(C)C)CC1C(Cc1nnno1)[Si](C)(C)C + [H] | 548.5 |
| C-H | [CH]=C(P(C)C)C1(C#C)CC1C(Cc1nnno1)[Si](C)(C)C + [H] | 456.9 |
| C-H | C#CC1(C(=C)P([CH2])C)CC1C(Cc1nnno1)[Si](C)(C)C + [H] | 411.7 |
| C-H | C#CC1(C(=C)P(C)C)[CH]C1C(Cc1nnno1)[Si](C)(C)C + [H] | 460.1 |
| C-H | C#CC1(C(=C)P(C)C)C[C]1C(Cc1nnno1)[Si](C)(C)C + [H] | 446.6 |
| C-H | C#CC1(C(=C)P(C)C)CC1[C](Cc1nnno1)[Si](C)(C)C + [H] | 399.6 |
| C-H | C#CC1(C(=C)P(C)C)CC1C([CH]c1nnno1)[Si](C)(C)C + [H] | 371.1 |
| C-H | C#CC1(C(=C)P(C)C)CC1C(Cc1nnno1)[Si]([CH2])(C)C + [H] | 427.8 |

## O=C(O)COc1cccc(F)c1

| bond | radicals formed | bond dissociation enthalpy (kJ/mol) |
| --- | --- | --- |
| C-O | O=[C]COc1cccc(F)c1 + [OH] | 454.0 |
| C-C | O=[C]O + [CH2]Oc1cccc(F)c1 | 364.0 |
| C-O | [CH2]C(=O)O + [O]c1cccc(F)c1 | 250.7 |
| C-O | [O]CC(=O)O + Fc1c[c]ccc1 | 425.2 |
| C-F | O=C(O)COc1c[c]ccc1 + [F] | 529.1 |
| C-H | O=C(O)[CH]Oc1cccc(F)c1 + [H] | 373.1 |
| C-H | O=C(O)COc1[c]ccc(F)c1 + [H] | 473.7 |
| C-H | O=C(O)COc1c[c]cc(F)c1 + [H] | 473.7 |
| C-H | O=C(O)COc1cc[c]c(F)c1 + [H] | 486.9 |
| C-H | O=C(O)COc1[c]c(F)ccc1 + [H] | 481.5 |

## COC(=O)c1cccc2ccccc12

| bond | radicals formed | bond dissociation enthalpy (kJ/mol) |
| --- | --- | --- |
| C-O | [CH3] + [O]C(=O)c1cccc2ccccc12 | 360.7 |
| C-O | C[O] + O=[C]c1cccc2ccccc12 | 410.5 |
| C-C | CO[C]=O + [c]1cccc2ccccc12 | 440.7 |
| C-H | [CH2]OC(=O)c1cccc2ccccc12 + [H] | 414.6 |
| C-H | COC(=O)c1[c]ccc2ccccc12 + [H] | 472.4 |
| C-H | COC(=O)c1c[c]cc2ccccc12 + [H] | 473.3 |
| C-H | COC(=O)c1cc[c]c2ccccc12 + [H] | 472.6 |
| C-H | COC(=O)c1cccc2[c]cccc12 + [H] | 473.1 |
| C-H | COC(=O)c1cccc2c[c]ccc12 + [H] | 472.0 |
| C-H | COC(=O)c1cccc2cc[c]cc12 + [H] | 470.8 |
| C-H | COC(=O)c1cccc2ccc[c]c12 + [H] | 469.8 |